Dissociation curves of FC1CCC1 and methanethiol, CS, C···S (calculated, isolated molecules, molecules kept rigid in the shapes that they have in contact, zero with the same shapes far apart, from a machine-learned potential, ±0.1 kcal/mol)

{"distance_angstrom": 3.27, "energy_kcal_per_mol": -1.4}
{"distance_angstrom": 3.47, "energy_kcal_per_mol": -2.7}
{"distance_angstrom": 3.67, "energy_kcal_per_mol": -3.0}
{"distance_angstrom": 3.87, "energy_kcal_per_mol": -2.8}
{"distance_angstrom": 4.07, "energy_kcal_per_mol": -2.5}
{"distance_angstrom": 4.37, "energy_kcal_per_mol": -1.9}
{"distance_angstrom": 4.67, "energy_kcal_per_mol": -1.5}
{"distance_angstrom": 5.17, "energy_kcal_per_mol": -0.9}
{"distance_angstrom": 5.67, "energy_kcal_per_mol": -0.6}
{"distance_angstrom": 6.67, "energy_kcal_per_mol": -0.3}
{"distance_angstrom": 7.67, "energy_kcal_per_mol": -0.2}
{"distance_angstrom": 9.67, "energy_kcal_per_mol": -0.1}